# Geometry, computed (gas phase, Å, at the energy minimum)

51
C17H27BCl2F2O2
C -0.143 2.675 -1.316
H 1.529 -0.055 2.061
H -0.748 3.958 -5.017
H 2.939 -3.124 0.615
H -2.251 -0.997 3.181
C -0.529 -1.756 4.230
C 0.483 -0.723 3.763
Cl -0.522 -0.745 -4.326
H 0.373 -2.791 -0.019
C -1.117 -2.276 1.868
C -0.348 1.283 -0.763
H 0.958 0.235 -2.058
H 1.515 -3.064 2.440
Cl -0.272 0.920 3.829
O -0.731 4.717 -4.434
H -0.921 -1.488 5.209
C -0.124 -1.231 1.347
F -2.502 -2.922 3.676
C 2.024 -2.110 2.294
H 2.096 -0.301 -0.083
H -0.375 3.404 -0.540
H 1.313 -0.665 4.464
H -0.633 -3.253 1.948
H -2.044 2.824 -2.260
C 1.932 -1.379 -0.151
C -0.922 0.446 -3.035
H 0.919 2.786 -1.556
C -0.993 2.921 -2.564
C -1.654 -1.908 3.230
H -1.329 1.948 -4.485
C -0.098 0.168 -1.776
H 0.282 1.136 0.115
C 1.008 -0.970 2.354
H -0.227 -1.935 -2.036
H -1.942 -2.382 1.162
H -0.680 -0.302 1.219
C 2.746 -2.098 0.932
H 3.718 -1.614 1.032
H -0.716 6.268 -2.638
O -0.794 5.413 -2.208
H 2.748 -2.019 3.106
C -0.697 1.838 -3.601
H -0.021 -2.720 4.322
H -1.451 -1.288 -0.967
B -0.830 4.395 -3.110
C -0.389 -1.230 -1.221
H 2.287 -1.679 -1.139
C 0.444 -1.696 -0.019
F -1.674 1.182 -0.318
H -1.979 0.293 -2.820
H 0.343 1.908 -3.935

Structure: OB(O)[C@@H]1C[C@@H](F)[C@@H](C[C@H]2CCC[C@H]3[C@@H]2C[C@@H](F)C[C@@H]3Cl)[C@H](Cl)C1

20
C6H9BN2O2
H 1.554 1.518 -1.410
C 0.926 0.656 2.359
H 1.798 -0.933 -1.749
H 1.361 -0.164 -3.119
C 0.737 0.792 -1.411
O -3.021 -1.248 -0.083
C -0.737 -0.290 0.378
H 1.557 1.004 3.164
N -1.047 -0.507 1.674
H -0.533 -0.260 3.648
H -0.656 -1.040 -2.164
H -2.981 -1.092 0.868
H -0.123 1.268 -1.884
C -0.236 -0.053 2.628
N 1.049 -0.414 -2.189
O -1.594 -1.170 -1.924
B -1.816 -0.928 -0.617
C 1.237 0.918 1.033
H 2.119 1.493 0.781
C 0.405 0.450 0.020

Structure: NCc1cccnc1B(O)O

22
C6H12N2O2
H -1.075 -2.223 0.492
O 1.101 -1.183 -1.256
C -0.807 -1.208 0.181
C 0.013 -0.547 1.276
H 1.020 -0.958 1.283
H -1.627 -2.531 -2.069
N 0.127 0.898 1.125
H -0.781 2.729 1.276
C -0.978 1.648 1.337
H -0.338 -1.972 -3.174
H 1.356 2.138 -0.984
H 1.346 2.549 1.339
C 1.434 1.535 0.951
N 1.965 1.598 -0.383
C -0.097 -1.345 -1.144
H -1.752 -0.681 0.047
H -1.585 -0.853 -2.576
C -0.958 -1.709 -2.323
H 2.039 0.670 -0.780
H -0.461 -0.754 2.235
O -2.088 1.199 1.568
H 2.144 1.001 1.580

Structure: CC(=O)CCN(C=O)CN

27
C9H14N2O2
H -1.595 0.051 -0.522
H 1.446 1.285 1.227
C 0.145 -1.266 3.047
C 0.999 0.323 1.438
H -0.165 -0.886 5.014
H 1.870 0.407 -1.142
C -0.176 0.797 -1.592
H -0.179 -2.426 -0.122
N -0.989 2.089 -3.457
H 0.955 -1.004 -1.684
H -0.606 2.632 -1.441
H -1.919 1.693 -3.466
H -0.638 -3.079 2.205
C -0.020 1.063 -3.082
C -0.182 -2.120 1.995
C 0.918 -0.117 -1.049
C 0.743 -0.039 2.751
N -0.058 -1.656 4.375
H -0.796 -2.330 4.495
C 0.082 -1.748 0.682
H -0.135 0.120 -3.622
H 1.008 0.633 3.558
O -0.121 2.004 -0.886
H -0.797 2.454 -4.378
C 0.677 -0.526 0.377
O -1.451 0.197 -1.463
H 0.983 1.450 -3.258

Structure: NCC(O)(O)Cc1ccc(N)cc1